Geometry and vibrations, computed (gas phase, Å, at the energy minimum)

C#CC/N=C\C=C/c1ccc(Cl)cc1, C12H10ClN:

24
C#CC/N=C\C=C/c1ccc(Cl)cc1 C12H10ClN
C 0.8243 -1.4521 -2.2692
C 0.8493 2.9304 2.9976
C 1.1602 -0.4437 -0.0390
H -0.8989 2.2246 3.8943
H -2.8673 -2.2772 -1.5105
C 1.7287 3.7473 2.8900
C 0.2924 -1.0999 -1.0239
C 0.0413 -2.0567 -3.2412
N -0.9969 1.8396 1.8601
C 0.8094 0.5022 0.8527
C -0.5021 1.1527 0.9015
H -1.4616 -1.2115 0.2162
C -1.2903 -2.3348 -2.9585
H 2.4961 4.4747 2.7999
H -1.1125 1.0834 0.0053
H 0.4521 -2.3140 -4.2059
C -1.8374 -2.0296 -1.7198
H 1.8626 -1.2355 -2.4832
Cl -2.2756 -3.0909 -4.1617
H 2.1977 -0.7584 -0.0528
C -1.0436 -1.4175 -0.7587
H 0.2184 0.9682 3.3774
C -0.2162 1.9323 3.0991
H 1.5699 0.8666 1.5305

Frequencies (harmonic, cm-1): 25, 40, 49, 76, 122, 160, 212, 224, 280, 310, 320, 363, 384, 417, 452, 505, 560, 603, 637, 645, 659, 662, 700, 742, 784, 817, 845, 860, 918, 970, 982, 992, 1000, 1007, 1022, 1034, 1097, 1121, 1127, 1200, 1213, 1250, 1258, 1311, 1335, 1352, 1382, 1427, 1452, 1507, 1530, 1606, 1638, 1650, 1683, 2175, 3026, 3101, 3127, 3152, 3182, 3187, 3196, 3214, 3216, 3465
Zero-point energy: 481.9 kJ/mol
Entropy at 298.15 K (vibrations below 60 cm^-1 counted as 60): 481.6 J/(mol K)
Rotational constants (GHz): 2.097, 0.209, 0.196

C#CC/N=C\C=C\c1ccc(Cl)cc1, C12H10ClN:

24
C#CC/N=C\C=C\c1ccc(Cl)cc1 C12H10ClN
H -1.4748 0.2477 0.5519
C 0.5221 0.2356 1.3667
C -1.0079 -0.1983 -3.6029
H -0.8932 -2.1093 -2.7463
C 1.2057 -0.2250 0.1601
H -0.4495 -0.6231 -1.0912
C -0.8645 0.4240 1.4263
C -0.3868 -1.5213 -3.5173
C -1.4994 0.9006 -3.6609
C 0.6263 -0.6260 -0.9852
C 1.2757 0.4976 2.5139
C -1.4770 0.8473 2.5941
C -0.7005 1.0916 3.7224
H -1.9281 1.8697 -3.7228
H 2.3489 0.3627 2.4847
H -2.5461 0.9929 2.6378
H 2.2902 -0.2432 0.2138
H 1.2629 1.1200 4.5763
C 1.4414 -1.0562 -2.1139
Cl -1.4657 1.6169 5.1811
H 2.5179 -1.0291 -1.9529
C 0.6756 0.9228 3.6922
N 1.0578 -1.4579 -3.2655
H -0.5312 -2.0396 -4.4625

Frequencies (harmonic, cm-1): 19, 34, 55, 78, 130, 151, 191, 202, 265, 304, 317, 334, 391, 412, 442, 483, 510, 571, 640, 644, 661, 678, 702, 720, 822, 836, 853, 869, 914, 961, 970, 982, 995, 1003, 1020, 1033, 1120, 1125, 1154, 1200, 1237, 1249, 1288, 1319, 1332, 1346, 1354, 1407, 1439, 1504, 1531, 1611, 1640, 1661, 1683, 2173, 3023, 3103, 3105, 3139, 3182, 3191, 3201, 3214, 3216, 3463
Zero-point energy: 480.9 kJ/mol
Entropy at 298.15 K (vibrations below 60 cm^-1 counted as 60): 485.7 J/(mol K)
Rotational constants (GHz): 1.586, 0.217, 0.196

C#CC/N=C/C=C/c1ccc(F)cc1, C12H10FN:

24
C#CC/N=C/C=C/c1ccc(F)cc1 C12H10FN
C -0.3142 -1.9869 -1.5255
C -0.1239 -0.5475 0.5261
C -1.4691 -4.0112 0.0044
C 0.3444 5.9896 0.4061
H 2.7527 4.0122 1.1085
H 0.1294 -1.2097 -2.1307
F -1.6110 -5.3248 -1.9343
H -0.5364 -3.3458 -3.1863
H -0.1908 6.8566 0.1089
C -0.6835 -3.1775 -2.1302
C -1.0931 -2.8101 0.5931
H 0.7681 0.5543 -1.0645
C 1.6827 3.8053 1.1510
H 0.5448 1.6608 1.8326
H 1.4269 3.5700 2.1910
H -0.3628 -0.5054 1.5847
C -1.2544 -4.1709 -1.3506
C 0.4904 0.5155 -0.0196
C 0.8210 1.6858 0.7713
H -1.2522 -2.6673 1.6536
H -1.9177 -4.8094 0.5760
N 1.4035 2.6941 0.2513
C 0.9545 5.0053 0.7367
C -0.5095 -1.7829 -0.1536

Frequencies (harmonic, cm-1): 20, 37, 48, 74, 134, 158, 207, 251, 278, 297, 321, 391, 407, 426, 446, 486, 526, 578, 615, 643, 648, 666, 723, 794, 825, 835, 870, 876, 938, 958, 976, 983, 999, 1019, 1032, 1059, 1114, 1178, 1185, 1230, 1254, 1273, 1278, 1323, 1324, 1341, 1362, 1401, 1448, 1487, 1552, 1634, 1654, 1672, 1695, 2181, 2991, 3008, 3075, 3139, 3183, 3188, 3200, 3219, 3219, 3465
Zero-point energy: 483.4 kJ/mol
Entropy at 298.15 K (vibrations below 60 cm^-1 counted as 60): 478.2 J/(mol K)
Rotational constants (GHz): 3.042, 0.186, 0.181

C#CC/N=C\C=C\c1ccc(F)cc1, C12H10FN:

24
C#CC/N=C\C=C\c1ccc(F)cc1 C12H10FN
C 3.5102 -1.5856 1.2762
H 0.7653 -1.9692 2.8829
H 4.2599 -1.6532 0.5275
C -1.9021 0.2802 -3.4441
C -0.5607 -0.3945 -1.5920
C 0.6396 0.6486 2.5934
C -0.4853 1.0330 0.4729
H 0.3725 1.6710 2.8557
F -2.3567 0.0500 -4.6846
C -2.3107 1.4218 -2.7821
H -2.9864 2.1113 -3.2650
C -1.8273 1.6466 -1.4992
H 2.0287 -1.8392 4.0950
C -0.9552 0.7461 -0.8809
H -0.7305 -1.5065 -3.4338
C -1.0310 -0.6341 -2.8733
H 0.4906 -0.7825 0.9375
H -0.7401 2.0157 0.8584
C 2.6714 -1.5091 2.1381
C 1.6477 -1.3940 3.1786
C 0.2154 0.2084 1.2708
H -2.1345 2.5356 -0.9646
H 0.1315 -1.0965 -1.1490
N 1.2878 -0.0038 3.4817

Frequencies (harmonic, cm-1): 25, 36, 62, 85, 134, 159, 212, 215, 284, 316, 354, 375, 416, 427, 461, 518, 549, 572, 643, 644, 662, 683, 723, 794, 825, 833, 866, 874, 914, 958, 968, 978, 996, 1004, 1020, 1032, 1114, 1154, 1179, 1234, 1250, 1273, 1290, 1324, 1333, 1345, 1354, 1408, 1448, 1504, 1551, 1633, 1653, 1664, 1685, 2172, 3024, 3102, 3104, 3139, 3185, 3191, 3200, 3218, 3219, 3461
Zero-point energy: 484.7 kJ/mol
Entropy at 298.15 K (vibrations below 60 cm^-1 counted as 60): 475.4 J/(mol K)
Rotational constants (GHz): 1.676, 0.270, 0.240

C#CC/N=C/C=C/c1ccncc1, C11H10N2:

23
C#CC/N=C/C=C/c1ccncc1 C11H10N2
H 2.0932 1.4241 -6.1359
C 2.3930 1.7413 -3.9129
C -2.2380 -0.2375 1.5994
C 1.3300 0.7639 -0.9181
C -3.2537 -0.6807 2.4315
C 2.2346 1.5718 -5.0945
H -4.2021 -0.1601 2.4519
C 2.5957 1.9260 -2.4758
N -3.1517 -1.7403 3.2424
C -1.0198 -0.9220 1.5872
H 0.0081 -2.5982 2.4679
H 2.1999 0.1146 -0.7630
H -2.4017 0.6294 0.9761
C -0.9091 -2.0261 2.4317
H -0.7086 1.1189 -0.3004
C -1.9876 -2.3908 3.2280
H -1.9124 -3.2467 3.8862
C 0.1150 -0.5392 0.7477
C 0.1437 0.4742 -0.1323
H 2.9315 2.9480 -2.2961
H 3.3853 1.2470 -2.1328
N 1.3482 1.7304 -1.7487
H 1.0064 -1.1482 0.8605

Frequencies (harmonic, cm-1): 20, 39, 54, 80, 144, 181, 220, 277, 296, 317, 342, 382, 428, 507, 537, 613, 624, 646, 668, 677, 746, 812, 862, 871, 886, 940, 978, 986, 1000, 1004, 1008, 1019, 1059, 1090, 1108, 1180, 1226, 1245, 1255, 1265, 1287, 1331, 1357, 1368, 1403, 1446, 1486, 1531, 1600, 1643, 1673, 1698, 2182, 2992, 3013, 3076, 3145, 3173, 3177, 3191, 3192, 3206, 3465
Zero-point energy: 473.9 kJ/mol
Entropy at 298.15 K (vibrations below 60 cm^-1 counted as 60): 461.0 J/(mol K)
Rotational constants (GHz): 3.301, 0.234, 0.228

C#CC/N=C\C=C/c1ccncc1, C11H10N2:

23
C#CC/N=C\C=C/c1ccncc1 C11H10N2
H 3.2257 2.8790 -0.8265
C 3.5245 0.7144 -3.1637
C -1.5147 0.1322 1.5343
H 1.9408 -0.5531 -0.7008
C 0.1911 -1.1904 0.2329
H 3.0742 1.3089 -0.0484
C 0.9676 -0.2514 -0.3369
N -3.7307 -0.7298 1.8993
N 1.2967 2.1238 -0.8938
C 3.1885 1.2575 -2.1419
H 3.8223 0.2470 -4.0692
H 0.5694 -2.2056 0.2667
C 2.7483 1.9046 -0.9054
H -0.8059 0.9254 1.7236
H -4.1272 -2.5842 1.1063
H -1.8772 -2.9152 0.1332
H -3.1008 1.0893 2.6171
C -2.8024 0.2173 2.0497
C -3.3690 -1.8201 1.2171
C 0.5502 1.1293 -0.5966
C -1.1468 -1.0014 0.8089
H -0.5177 1.3276 -0.5768
C -2.1072 -2.0053 0.6708

Frequencies (harmonic, cm-1): 27, 50, 52, 87, 170, 176, 240, 246, 319, 355, 387, 420, 479, 511, 596, 622, 649, 663, 672, 704, 753, 781, 815, 858, 889, 919, 981, 987, 998, 1005, 1007, 1009, 1022, 1091, 1097, 1112, 1218, 1236, 1244, 1255, 1285, 1352, 1362, 1384, 1438, 1452, 1508, 1529, 1593, 1637, 1654, 1685, 2175, 3027, 3102, 3130, 3157, 3174, 3176, 3189, 3194, 3204, 3461
Zero-point energy: 475.9 kJ/mol
Entropy at 298.15 K (vibrations below 60 cm^-1 counted as 60): 454.0 J/(mol K)
Rotational constants (GHz): 2.489, 0.333, 0.306